Computed geometry (gas phase, Å, at the energy minimum):

28
C9H10N2O6S
N 0.9495 0.0778 -2.8168
C 0.7594 1.0693 -0.2928
C 0.0567 -3.0826 3.5751
H 0.9444 -2.8365 4.1539
C -0.1534 2.1099 -0.1605
C 0.8407 0.0324 0.6298
H -0.1716 2.9085 -0.8874
C -0.0434 0.0457 1.6960
C -1.0202 2.1011 0.9256
O 2.9372 0.2233 -1.4066
N -1.4800 0.4182 -2.6122
O 0.0020 -0.9097 2.6980
O -1.5083 -0.5074 -1.8222
H -1.6406 1.0406 2.6985
C 0.0090 -2.2331 2.3443
O -0.0239 -2.6198 1.2125
S 1.7830 0.9919 -1.7207
C -0.9723 1.0657 1.8505
H 1.5712 -0.7518 0.5116
H -1.7369 2.8991 1.0497
H 0.0710 -4.1273 3.2885
H 0.9190 -0.9023 -2.5709
O -2.3888 1.1946 -2.8494
O 1.8501 2.2985 -2.2843
H -0.8115 -2.8738 4.1962
H -0.1096 1.6713 -3.6026
H -0.4233 0.0912 -4.3687
C -0.2093 0.6051 -3.4351

Structure: CC(=O)Oc1cccc(S(=O)(=O)NC[N+](=O)[O-])c1